Enthalpies of homolysis (computed, isolated molecules, 298.15 K, from a machine-learned potential, ±0.5 kcal/mol)

CC(C)(C)C1CCCN1:

bond,radicals formed,enthalpy of homolysis (kcal/mol)
C-H,[CH2]C(C)(C)C1CCCN1 + hydrogen atom ([H]),101.6
C-H,CC(C)(C)C1C[CH]CN1 + hydrogen atom ([H]),97.7
C-H,CC(C)(C)C1[CH]CCN1 + hydrogen atom ([H]),96.9
N-H,CC(C)(C)C1CCC[N]1 + hydrogen atom ([H]),91.6
C-H,CC(C)(C)C1CC[CH]N1 + hydrogen atom ([H]),91.1
C-H,CC(C)(C)[C]1CCCN1 + hydrogen atom ([H]),90.2
C-C,methyl radical ([CH3]) + C[C](C)C1CCCN1,87.0
C-C,tert-butyl radical (C[C](C)C) + [CH]1CCCN1,78.7

CC(C)(C)C1CCCN1C#N:

bond,radicals formed,enthalpy of homolysis (kcal/mol)
C-N,CC(C)(C)C1CCC[N]1 + [C]#N,108.8
C-H,[CH2]C(C)(C)C1CCCN1C#N + hydrogen atom ([H]),102.5
C-H,CC(C)(C)C1C[CH]CN1C#N + hydrogen atom ([H]),99.9
C-H,CC(C)(C)C1[CH]CCN1C#N + hydrogen atom ([H]),98.1
C-H,CC(C)(C)C1CC[CH]N1C#N + hydrogen atom ([H]),93.7
C-H,CC(C)(C)[C]1CCCN1C#N + hydrogen atom ([H]),93.3
C-C,methyl radical ([CH3]) + C[C](C)C1CCCN1C#N,86.9
C-C,tert-butyl radical (C[C](C)C) + N#CN1[CH]CCC1,81.5

CC(C)(C)C1CCSCCN1:

bond,radicals formed,enthalpy of homolysis (kcal/mol)
C-H,[CH2]C(C)(C)C1CCSCCN1 + hydrogen atom ([H]),100.3
C-H,CC(C)(C)C1[CH]CSCCN1 + hydrogen atom ([H]),96.3
N-H,CC(C)(C)C1CCSCC[N]1 + hydrogen atom ([H]),93.2
C-H,CC(C)(C)C1C[CH]SCCN1 + hydrogen atom ([H]),93.0
C-H,CC(C)(C)[C]1CCSCCN1 + hydrogen atom ([H]),92.8
C-H,CC(C)(C)C1CCS[CH]CN1 + hydrogen atom ([H]),92.4
C-H,CC(C)(C)C1CCSC[CH]N1 + hydrogen atom ([H]),90.6
C-C,methyl radical ([CH3]) + C[C](C)C1CCSCCN1,86.0
C-C,tert-butyl radical (C[C](C)C) + [CH]1CCSCCN1,79.7

CC(C)(C)C1CCc2[nH]nnc2C1:

bond,radicals formed,enthalpy of homolysis (kcal/mol)
C-H,[CH2]C(C)(C)C1CCc2[nH]nnc2C1 + hydrogen atom ([H]),101.5
N-H,CC(C)(C)C1CCC2=C(C1)N=N[N]2 + hydrogen atom ([H]),101.4
C-H,CC(C)(C)C1[CH]Cc2[nH]nnc2C1 + hydrogen atom ([H]),99.0
C-H,CC(C)(C)[C]1CCc2[nH]nnc2C1 + hydrogen atom ([H]),97.3
C-H,CC(C)(C)C1[CH]c2nn[nH]c2CC1 + hydrogen atom ([H]),90.2
C-H,CC(C)(C)C1C[CH]c2[nH]nnc2C1 + hydrogen atom ([H]),87.8
C-C,methyl radical ([CH3]) + C[C](C)C1CCc2[nH]nnc2C1,86.0
C-C,tert-butyl radical (C[C](C)C) + [CH]1CCc2[nH]nnc2C1,83.7

CC(C)(C)C1CNCO1:

bond,radicals formed,enthalpy of homolysis (kcal/mol)
C-H,[CH2]C(C)(C)C1CNCO1 + hydrogen atom ([H]),102.0
C-H,CC(C)(C)C1[CH]NCO1 + hydrogen atom ([H]),95.0
C-H,CC(C)(C)[C]1CNCO1 + hydrogen atom ([H]),93.9
C-H,CC(C)(C)C1CN[CH]O1 + hydrogen atom ([H]),93.9
N-H,CC(C)(C)C1C[N]CO1 + hydrogen atom ([H]),93.0
C-C,methyl radical ([CH3]) + C[C](C)C1CNCO1,87.8
C-C,tert-butyl radical (C[C](C)C) + [CH]1CNCO1,83.6

CC(C)(C)C1CNCOC(S(N)(=O)=O)C1:

bond,radicals formed,enthalpy of homolysis (kcal/mol)
N-H,CC(C)(C)C1CNCOC(S([NH])(=O)=O)C1 + hydrogen atom ([H]),109.8
C-H,[CH2]C(C)(C)C1CNCOC(S(N)(=O)=O)C1 + hydrogen atom ([H]),102.0
N-H,CC(C)(C)C1C[N]COC(S(N)(=O)=O)C1 + hydrogen atom ([H]),97.7
C-H,CC(C)(C)C1[CH]C(S(N)(=O)=O)OCNC1 + hydrogen atom ([H]),97.2
C-H,CC(C)(C)C1CN[CH]OC(S(N)(=O)=O)C1 + hydrogen atom ([H]),97.1
C-H,CC(C)(C)[C]1CNCOC(S(N)(=O)=O)C1 + hydrogen atom ([H]),96.6
C-H,CC(C)(C)C1[CH]NCOC(S(N)(=O)=O)C1 + hydrogen atom ([H]),94.9
C-H,CC(C)(C)C1CNCO[C](S(N)(=O)=O)C1 + hydrogen atom ([H]),93.9
C-C,methyl radical ([CH3]) + C[C](C)C1CNCOC(S(N)(=O)=O)C1,85.4
C-C,tert-butyl radical (C[C](C)C) + NS(=O)(=O)C1C[CH]CNCO1,82.9
N-S,CC(C)(C)C1CNCOC([S](=O)=O)C1 + amino radical ([NH2]),75.6
C-S,CC(C)(C)C1C[CH]OCNC1 + N[S](=O)=O,71.1

CC(C)(C)C1CNCS1:

bond,radicals formed,enthalpy of homolysis (kcal/mol)
C-H,[CH2]C(C)(C)C1CNCS1 + hydrogen atom ([H]),101.7
N-H,CC(C)(C)C1C[N]CS1 + hydrogen atom ([H]),93.7
C-H,CC(C)(C)C1[CH]NCS1 + hydrogen atom ([H]),93.0
C-H,CC(C)(C)C1CN[CH]S1 + hydrogen atom ([H]),91.0
C-H,CC(C)(C)[C]1CNCS1 + hydrogen atom ([H]),90.9
C-C,methyl radical ([CH3]) + C[C](C)C1CNCS1,85.3
C-C,tert-butyl radical (C[C](C)C) + [CH]1CNCS1,78.1